Reaction enthalpies from bond strengths (computed, isolated molecules, 298.15 K, bond dissociation enthalpies in kJ/mol, machine-learned potential, ±3 kJ/mol)

Brc1cnc(Cc2ccccc2)nc1 + hydrogen chloride, Cl → ClCc1ncc(Br)cn1 + benzene, c1ccccc1
Broken: C-C in Brc1cnc(Cc2ccccc2)nc1 388.7, Cl-H in hydrogen chloride, Cl 431.1
Formed: C-Cl in ClCc1ncc(Br)cn1 300.5, C-H in benzene, c1ccccc1 471.0
ΔH = 819.8 - 771.5 = 48.3 kJ/mol